## Tautomeric equilibria, computed (gas phase, 298.15 K, machine-learned potential, ±1.9 kJ/mol)

tautomer A	tautomer B	ΔH (A to B) (kJ/mol)	ΔG (A to B) (kJ/mol)
CSCC(=O)OCOC(C)=O	C=C(O)OCOC(=O)CSC	107.1	110.4
CSCC(=O)OCOC(C)=O	CSC=C(O)OCOC(C)=O	90.2	88.6
CSCC(=O)OCOC(C)=O	C=C(O)OCOC(O)=CSC	197.6	198.7
CSCC(=O)OCS	CSC=C(O)OCS	88.6	88.5
CSCC(=O)OC[N+](=O)[O-]	CSC=C(O)OC=[N+]([O-])O	163.3	162.4
CSCC(=O)OC[N+](=O)[O-]	CSCC(=O)OC=[N+]([O-])O	69.4	66.4
CSCC(=O)OC[N+](=O)[O-]	CSC=C(O)OC[N+](=O)[O-]	105.0	105.4